Computed conformers (gas phase, atoms numbered as in the SMILES, hydrogens last, machine-learned potential, ±0.4 kJ/mol)

CC(=O)OCC(=O)C[C@@H](O)c1ccc(C#N)cc1

conformer	shape	ΔE (kJ/mol)
1	C1-C2-O4-C5 -175°; C2-O4-C5-C6 67°; O4-C5-C6-O7 20°; C5-C6-C8-C9 -179°; C6-C8-C9-O10 61°; hydrogen bond O10-H···O7 2.13 Å	0.00
2	C1-C2-O4-C5 176°; C2-O4-C5-C6 -70°; O4-C5-C6-O7 -12°; C5-C6-C8-C9 167°; C6-C8-C9-O10 63°; hydrogen bond O10-H···O7 2.06 Å	0.54
3	C1-C2-O4-C5 -173°; C2-O4-C5-C6 67°; O4-C5-C6-O7 20°; C5-C6-C8-C9 91°; C6-C8-C9-O10 -63°; hydrogen bond O10-H···O3 1.92 Å	3.20
4	C1-C2-O4-C5 -175°; C2-O4-C5-C6 70°; O4-C5-C6-O7 10°; C5-C6-C8-C9 -147°; C6-C8-C9-O10 -62°; hydrogen bond O10-H···O7 1.97 Å	4.51
5	C1-C2-O4-C5 176°; C2-O4-C5-C6 -67°; O4-C5-C6-O7 -22°; C5-C6-C8-C9 -176°; C6-C8-C9-O10 -61°; hydrogen bond O10-H···O7 2.12 Å	4.81

CC(=O)OCC(=O)C[C@@H](O)c1ccco1

conformer	shape	ΔE (kJ/mol)
1	C1-C2-O4-C5 -176°; C2-O4-C5-C6 64°; O4-C5-C6-O7 23°; C5-C6-C8-C9 73°; C6-C8-C9-O10 59°; hydrogen bond O10-H···O3 2.00 Å	0.00
2	C1-C2-O4-C5 179°; C2-O4-C5-C6 78°; O4-C5-C6-O7 -175°; C5-C6-C8-C9 166°; C6-C8-C9-O10 64°; hydrogen bond O10-H···O7 2.09 Å	1.30
3	C1-C2-O4-C5 -177°; C2-O4-C5-C6 -66°; O4-C5-C6-O7 164°; C5-C6-C8-C9 -139°; C6-C8-C9-O10 -65°; hydrogen bond O10-H···O7 2.02 Å	2.25
4	C1-C2-O4-C5 -174°; C2-O4-C5-C6 70°; O4-C5-C6-O7 17°; C5-C6-C8-C9 91°; C6-C8-C9-O10 -57°; hydrogen bond O10-H···O3 2.00 Å	4.11
5	C1-C2-O4-C5 -180°; C2-O4-C5-C6 -178°; O4-C5-C6-O7 -3°; C5-C6-C8-C9 172°; C6-C8-C9-O10 64°; hydrogen bond O10-H···O7 2.12 Å	8.49

CC(C)(C)[C@@H](O)CC(=O)CCl

conformer	shape	ΔE (kJ/mol)
1	C1-C2-C5-O6 -62°; C2-C5-O6-H22 -172°; C2-C5-C7-C8 176°; C5-C7-C8-O9 11°; C7-C8-C10-Cl11 66°; hydrogen bond O6-H···O9 2.07 Å	0.00
2	C1-C2-C5-O6 -60°; C2-C5-O6-H22 -170°; C2-C5-C7-C8 177°; C5-C7-C8-O9 6°; C7-C8-C10-Cl11 -179°; hydrogen bond O6-H···O9 2.09 Å	2.96
3	C1-C2-C5-O6 175°; C2-C5-O6-H22 -67°; C2-C5-C7-C8 176°; C5-C7-C8-O9 -70°; C7-C8-C10-Cl11 61°	4.42
4	C1-C2-C5-O6 -60°; C2-C5-O6-H22 74°; C2-C5-C7-C8 -174°; C5-C7-C8-O9 122°; C7-C8-C10-Cl11 -45°	5.32
5	C1-C2-C5-O6 -65°; C2-C5-O6-H22 85°; C2-C5-C7-C8 -76°; C5-C7-C8-O9 -29°; C7-C8-C10-Cl11 -65°; hydrogen bond O6-H···O9 1.96 Å	7.50

CC(C)(C)[C@@H](O)CC(=O)Cc1ccccc1

conformer	shape	ΔE (kJ/mol)
1	C1-C2-C5-O6 -65°; C2-C5-O6-H27 173°; C2-C5-C7-C8 167°; C5-C7-C8-O9 50°; C7-C8-C10-C11 62°; hydrogen bond O6-H···O9 2.02 Å	0.00
2	C1-C2-C5-O6 174°; C2-C5-O6-H27 177°; C2-C5-C7-C8 169°; C5-C7-C8-O9 40°; C7-C8-C10-C11 69°; hydrogen bond O6-H···O9 2.01 Å	0.27
3	C1-C2-C5-O6 -61°; C2-C5-O6-H27 -175°; C2-C5-C7-C8 176°; C5-C7-C8-O9 15°; C7-C8-C10-C11 -54°; hydrogen bond O6-H···O9 2.03 Å	0.97
4	C1-C2-C5-O6 60°; C2-C5-O6-H27 -172°; C2-C5-C7-C8 178°; C5-C7-C8-O9 6°; C7-C8-C10-C11 -69°; hydrogen bond O6-H···O9 2.06 Å	1.04
5	C1-C2-C5-O6 -60°; C2-C5-O6-H27 -172°; C2-C5-C7-C8 178°; C5-C7-C8-O9 7°; C7-C8-C10-C11 -178°; hydrogen bond O6-H···O9 2.05 Å	5.56

CC(C)(C)CC(=O)C[C@@H](O)CC#N

conformer	shape	ΔE (kJ/mol)
1	C1-C2-C5-C6 -67°; C2-C5-C6-O7 79°; C5-C6-C8-C9 166°; C6-C8-C9-O10 63°; C8-C9-O10-H28 -60°; hydrogen bond O10-H···O7 2.03 Å	0.00
2	C1-C2-C5-C6 63°; C2-C5-C6-O7 -5°; C5-C6-C8-C9 169°; C6-C8-C9-O10 63°; C8-C9-O10-H28 -61°; hydrogen bond O10-H···O7 2.05 Å	1.64
3	C1-C2-C5-C6 54°; C2-C5-C6-O7 74°; C5-C6-C8-C9 -175°; C6-C8-C9-O10 -57°; C8-C9-O10-H28 57°; hydrogen bond O10-H···O7 2.04 Å	4.15
4	C1-C2-C5-C6 174°; C2-C5-C6-O7 76°; C5-C6-C8-C9 171°; C6-C8-C9-O10 61°; C8-C9-O10-H28 -59°; hydrogen bond O10-H···O7 2.04 Å	4.54
5	C1-C2-C5-C6 -174°; C2-C5-C6-O7 -75°; C5-C6-C8-C9 -177°; C6-C8-C9-O10 59°; C8-C9-O10-H28 -69°; hydrogen bond O10-H···O7 2.12 Å	8.68